Calculated positions (Å), a relaxed molecule. Atoms in no particular order

{"atoms": ["H", "C", "C", "C", "C", "H", "H", "H", "C", "C", "H", "H", "H", "C", "H", "H", "H", "C", "H", "C", "H", "C", "H", "C", "H", "S"],
 "positions": [[-1.81, -1.51, -0.18], [0.16, 0.55, 3.12], [1.4, -1.0, -1.14], [-0.07, -1.03, -3.05], [-0.64, 0.99, 1.92], [0.71, 1.31, 3.65], [0.27, 2.0, -0.61], [-0.22, -0.96, -4.12], [1.21, -0.91, -2.51], [-0.96, -1.34, -0.83], [2.05, -0.74, -3.16], [-0.32, -1.72, 1.7], [-1.51, 2.04, -0.66], [0.32, -1.21, -0.28], [-0.59, 3.56, -0.71], [-2.15, -1.35, -2.62], [1.42, -1.77, 1.47], [-1.15, -1.25, -2.21], [1.46, 0.77, 1.36], [-0.62, 2.55, -0.3], [-0.26, -0.24, 3.73], [0.62, 0.2, 1.73], [2.39, -0.9, -0.73], [0.52, -1.22, 1.21], [-1.57, 0.46, 1.74], [-0.66, 2.71, 1.5]]}

Bonds of each atom but hydrogen, with their lengths:
C2: C5 1.51, H6 1.08, H21 1.08, C22 1.51
C3: C9 1.39, C14 1.40, H23 1.08
C4: H8 1.08, C9 1.39, C18 1.39
C5: C2 1.51, C22 1.50, H25 1.09, S26 1.77
C9: C3 1.39, C4 1.39, H11 1.08
C10: H1 1.08, C14 1.40, C18 1.40
C14: C3 1.40, C10 1.40, C24 1.50
C18: C4 1.39, C10 1.40, H16 1.09
C20: H7 1.09, H13 1.09, H15 1.09, S26 1.81
C22: C2 1.51, C5 1.50, H19 1.08, C24 1.52
C24: H12 1.09, C14 1.50, H17 1.09, C22 1.52
S26: C5 1.77, C20 1.81

Aromatic bonds: C3:C9, C3:C14, C4:C9, C4:C18, C10:C14, C10:C18

SMILES: CS[C@@H]1C[C@H]1Cc1ccccc1

Atoms in the order of the SMILES: C20, S26, C5, C2, C22, C24, C14, C3, C9, C4, C18, C10